Calculated positions (Å), relaxed positions (Å), forces (kJ/mol/Å, ±0.9) and work on the way back, half of force times distance (kJ/mol), a distorted molecule. Atoms in the order of the SMILES, hydrogens last

# N#Cc1ccc([C@H]2C(=O)OC[C@H]2CCl)cc1

26
positions, relaxed positions, forces, work
N 3.566 3.953 2.112 3.598 3.968 2.090 336.9 303.9 213.4 5.3
C 2.833 3.276 1.608 2.805 3.273 1.609 -397.3 -344.1 -211.2 6.0
C 1.821 2.395 1.042 1.824 2.413 1.014 83.8 48.9 -40.0 1.1
C 2.137 1.669 -0.103 2.147 1.664 -0.117 51.4 -39.1 -56.2 0.7
C 1.183 0.828 -0.701 1.196 0.831 -0.692 83.2 107.3 115.8 1.2
C -0.066 0.743 -0.146 -0.084 0.737 -0.146 -133.8 -37.6 -12.9 1.3
C -1.131 -0.201 -0.675 -1.127 -0.203 -0.681 -1.9 23.4 -12.9 0.0
C -0.988 -0.708 -2.097 -0.944 -0.672 -2.120 342.1 484.6 -271.5 19.4
O -0.432 -0.073 -3.028 -0.456 -0.081 -3.037 -145.3 -134.7 230.3 1.2
O -1.423 -1.881 -2.280 -1.451 -1.920 -2.245 -184.7 -318.8 103.9 10.6
C -2.016 -2.369 -1.006 -2.002 -2.364 -0.992 76.1 236.8 25.3 1.3
C -1.324 -1.492 0.088 -1.302 -1.532 0.077 161.6 -177.7 -90.2 5.8
C 0.075 -2.112 0.501 0.035 -2.125 0.482 -212.9 -108.7 -161.9 6.5
Cl -0.173 -3.702 1.327 -0.198 -3.682 1.321 4.5 50.9 -12.1 0.5
C -0.403 1.518 0.965 -0.398 1.500 0.981 -75.2 -24.8 47.6 0.4
C 0.538 2.333 1.563 0.543 2.333 1.565 -33.2 -6.2 15.0 -0.1
H 3.149 1.743 -0.537 3.135 1.740 -0.543 -68.6 -2.6 30.6 0.4
H 1.424 0.279 -1.558 1.447 0.274 -1.581 31.0 -59.8 -104.9 1.7
H -2.090 0.313 -0.654 -2.096 0.310 -0.669 -17.2 24.0 -2.1 0.0
H -3.061 -2.121 -0.996 -3.076 -2.184 -1.003 -51.1 -25.6 -31.7 1.3
H -1.803 -3.386 -0.932 -1.810 -3.429 -0.907 12.6 -152.5 6.6 3.3
H -1.932 -1.372 0.949 -1.926 -1.417 0.962 -50.1 -4.9 78.3 0.5
H 0.533 -1.454 1.159 0.565 -1.474 1.169 107.5 87.6 114.2 1.4
H 0.687 -2.344 -0.386 0.668 -2.321 -0.382 -18.7 33.1 43.6 0.6
H -1.426 1.447 1.406 -1.391 1.441 1.407 93.6 10.7 -46.9 1.6
H 0.257 2.904 2.423 0.296 2.922 2.436 5.5 26.3 30.0 0.5

Sum of the work: 72.8 kJ/mol. Energy above the relaxed shape: 71.8 kJ/mol